**Electron affinities of radicals (calculated, isolated molecules, 298.15 K, machine-learned potential, ±0.02 eV)**

radical: anion; electron affinity (eV)
CC(C)(C)CSCC[O]: CC(C)(C)CSCC[O-]; 2.295
CC(C)(C)CSC[S]: CC(C)(C)CSC[S-]; 2.435
CC(C)(C)CS[CH]S(C)(=O)=O: CC(C)(C)CS[CH-]S(C)(=O)=O; 2.283
[CH2]S(=O)(=O)CSCC(C)(C)C: [CH2-]S(=O)(=O)CSCC(C)(C)C; 2.433
CC(C)CS[CH]C(=O)O: CC(C)CS[CH-]C(=O)O; 1.936
CC(C)CSCC([O])=O: CC(C)CSCC(=O)[O-]; 3.534
CC(C)CSCC[O]: CC(C)CSCC[O-]; 2.115